## Calculated vibrations (gas phase, harmonic)

### CC(C)(C)/C=C/C=C/c1ccco1, C12H16O

Vibrational wavenumbers, cm⁻¹: 38, 49, 60, 92, 156, 179, 219, 239, 244, 282, 307, 313, 346, 366, 366, 433, 475, 489, 565, 604, 680, 744, 763, 786, 801, 836, 876, 887, 899, 943, 945, 951, 959, 963, 963, 1018, 1031, 1050, 1050, 1102, 1162, 1187, 1203, 1243, 1243, 1268, 1296, 1314, 1320, 1334, 1351, 1396, 1401, 1426, 1427, 1486, 1491, 1494, 1510, 1510, 1524, 1530, 1598, 1680, 1694, 3024, 3026, 3031, 3100, 3103, 3107, 3108, 3111, 3111, 3114, 3157, 3166, 3173, 3258, 3268, 3292
Zero-point energy: 156.3 kcal/mol
Entropy at 298.15 K (vibrations below 60 cm^-1 counted as 60): 481.9 J/(mol K)
Rotational constants (GHz): 2.767, 0.242, 0.234

### CC(C)(C)/C=C/C=C\c1ccco1, C12H16O

Vibrational wavenumbers, cm⁻¹: 28, 44, 64, 103, 164, 168, 217, 236, 249, 282, 303, 318, 344, 354, 419, 427, 517, 527, 598, 605, 679, 743, 757, 775, 788, 822, 875, 879, 900, 940, 946, 950, 962, 964, 972, 1019, 1032, 1045, 1049, 1097, 1108, 1183, 1209, 1241, 1242, 1256, 1305, 1315, 1320, 1340, 1396, 1401, 1425, 1428, 1432, 1486, 1491, 1494, 1509, 1510, 1523, 1531, 1592, 1669, 1691, 3023, 3025, 3031, 3099, 3102, 3107, 3107, 3108, 3111, 3112, 3150, 3181, 3223, 3257, 3269, 3292
Zero-point energy: 156.5 kcal/mol
Entropy at 298.15 K (vibrations below 60 cm^-1 counted as 60): 478.6 J/(mol K)
Rotational constants (GHz): 1.881, 0.330, 0.299

### CC(C)(C)/C=C\C=C\c1ccco1, C12H16O

Vibrational wavenumbers, cm⁻¹: 40, 53, 55, 99, 163, 186, 216, 241, 247, 277, 292, 295, 347, 378, 386, 420, 464, 535, 604, 661, 680, 746, 755, 762, 781, 811, 872, 880, 899, 919, 948, 949, 950, 961, 968, 1012, 1032, 1055, 1056, 1098, 1122, 1187, 1212, 1247, 1249, 1260, 1292, 1299, 1311, 1335, 1400, 1402, 1422, 1429, 1446, 1486, 1491, 1492, 1508, 1511, 1520, 1529, 1593, 1665, 1684, 3025, 3030, 3034, 3101, 3103, 3105, 3109, 3127, 3128, 3129, 3151, 3169, 3209, 3257, 3269, 3292
Zero-point energy: 156.4 kcal/mol
Entropy at 298.15 K (vibrations below 60 cm^-1 counted as 60): 479.8 J/(mol K)
Rotational constants (GHz): 2.139, 0.310, 0.288